Proton affinities (computed, isolated molecules, 298.15 K, ±2 kJ/mol):

CC(=O)Nc1cccc(CCS(C)(=O)=O)c1

ion formed: atom, proton affinity (kJ/mol)
CC(=[OH+])Nc1cccc(CCS(C)(=O)=O)c1: O, 912.6

CC(C)N1CCN(C=O)CC1

CC(C)[NH+]1CCN(C=O)CC1: N, 949.6
CC(C)N1CCN(C=[OH+])CC1: O, 909.6

CC(C)CNC(=O)c1cccc(N)c1

CC(C)CNC(=[OH+])c1cccc(N)c1: O, 932.9
CC(C)CNC(=O)c1cccc([NH3+])c1: N, 880.7